Conformers, computed (isolated molecules, atoms numbered as in the SMILES, hydrogens last, machine-learned potential, ±0.4 kJ/mol)

**COC/C=C/[C@@H]1C[C@H]1COC**

conformer: shape | relative energy (kJ/mol)
1: C1-O2-C3-C4 176°; O2-C3-C4-C5 122°; C4-C5-C6-C7 -149°; C7-C8-C9-O10 163°; C8-C9-O10-C11 -66° | 0.0
2: C1-O2-C3-C4 69°; O2-C3-C4-C5 -121°; C4-C5-C6-C7 -20°; C7-C8-C9-O10 -84°; C8-C9-O10-C11 -178° | 4.3
3: C1-O2-C3-C4 -71°; O2-C3-C4-C5 120°; C4-C5-C6-C7 91°; C7-C8-C9-O10 -81°; C8-C9-O10-C11 -178° | 4.8
4: C1-O2-C3-C4 177°; O2-C3-C4-C5 123°; C4-C5-C6-C7 96°; C7-C8-C9-O10 153°; C8-C9-O10-C11 -180° | 5.2
5: C1-O2-C3-C4 177°; O2-C3-C4-C5 122°; C4-C5-C6-C7 91°; C7-C8-C9-O10 37°; C8-C9-O10-C11 -177° | 6.2

**COC/C=C\[C@@H]1C[C@@H]1COC**

1: C1-O2-C3-C4 71°; O2-C3-C4-C5 -147°; C4-C5-C6-C7 170°; C7-C8-C9-O10 -155°; C8-C9-O10-C11 180° | 0.0
2: C1-O2-C3-C4 -71°; O2-C3-C4-C5 124°; C4-C5-C6-C7 155°; C7-C8-C9-O10 -154°; C8-C9-O10-C11 179° | 0.8
3: C1-O2-C3-C4 -71°; O2-C3-C4-C5 117°; C4-C5-C6-C7 -154°; C7-C8-C9-O10 87°; C8-C9-O10-C11 179° | 2.3
4: C1-O2-C3-C4 180°; O2-C3-C4-C5 -123°; C4-C5-C6-C7 -171°; C7-C8-C9-O10 -170°; C8-C9-O10-C11 69° | 3.0
5: C1-O2-C3-C4 -179°; O2-C3-C4-C5 -140°; C4-C5-C6-C7 -49°; C7-C8-C9-O10 -152°; C8-C9-O10-C11 -179° | 4.5

**COC/C=C\[C@@H]1C[C@H]1COC**

1: C1-O2-C3-C4 179°; O2-C3-C4-C5 -104°; C4-C5-C6-C7 120°; C7-C8-C9-O10 154°; C8-C9-O10-C11 179° | 0.0
2: C1-O2-C3-C4 179°; O2-C3-C4-C5 136°; C4-C5-C6-C7 145°; C7-C8-C9-O10 151°; C8-C9-O10-C11 178° | 4.8
3: C1-O2-C3-C4 71°; O2-C3-C4-C5 -126°; C4-C5-C6-C7 151°; C7-C8-C9-O10 -85°; C8-C9-O10-C11 -179° | 6.7
4: C1-O2-C3-C4 -73°; O2-C3-C4-C5 122°; C4-C5-C6-C7 148°; C7-C8-C9-O10 144°; C8-C9-O10-C11 72° | 6.9
5: C1-O2-C3-C4 -71°; O2-C3-C4-C5 121°; C4-C5-C6-C7 149°; C7-C8-C9-O10 35°; C8-C9-O10-C11 -179° | 7.7

**COC/C=C/[C@@H]1C[C@@H]1Cc1ccccc1**

1: C1-O2-C3-C4 -71°; O2-C3-C4-C5 115°; C4-C5-C6-C7 -152°; C7-C8-C9-C10 -143°; C8-C9-C10-C11 159° | 0.0
2: C1-O2-C3-C4 75°; O2-C3-C4-C5 -114°; C4-C5-C6-C7 -6°; C7-C8-C9-C10 -153°; C8-C9-C10-C11 -170° | 3.1
3: C1-O2-C3-C4 70°; O2-C3-C4-C5 -124°; C4-C5-C6-C7 -21°; C7-C8-C9-C10 81°; C8-C9-C10-C11 86° | 7.3